**Effects of one substituent (calculated, gas phase, 298.15 K, ±0.02 eV)**

**Bond dissociation enthalpy**

substituent: molecule; product; bond dissociation enthalpy (eV)
dimethylamino: CN(C)C(C=O)CO; CN(C)[C](C=O)CO + [H]; 3.307
4-pyridyl: O=CC(CO)c1ccncc1; O=C[C](CO)c1ccncc1 + [H]; 3.704
methyl: CC(C=O)CO; C[C](C=O)CO + [H]; 3.820
chloro: O=CC(Cl)CO; O=C[C](Cl)CO + [H]; 3.822
fluoro: O=CC(F)CO; O=C[C](F)CO + [H]; 3.829
2-hydroxyethyl: O=CC(CO)CCO; O=C[C](CO)CCO + [H]; 3.840
acetyl: CC(=O)C(C=O)CO; CC(=O)[C](C=O)CO + [H]; 3.865
H: O=CCCO; O=C[CH]CO + [H]; 4.019

**Deprotonation enthalpy**

substituent: molecule; product; deprotonation enthalpy (eV)
nitro: NC(CC1CC1)C[N+](=O)[O-]; NC([CH-][N+](=O)[O-])CC1CC1; 15.231
formyl: NC(CC=O)CC1CC1; NC([CH-]C=O)CC1CC1; 15.624
methylsulfonyl: CS(=O)(=O)CC(N)CC1CC1; CS(=O)(=O)[CH-]C(N)CC1CC1; 15.741
acetyl: CC(=O)CC(N)CC1CC1; CC(=O)[CH-]C(N)CC1CC1; 15.747
carboxy: NC(CC(=O)O)CC1CC1; NC([CH-]C(=O)O)CC1CC1; 15.884
methoxycarbonyl: COC(=O)CC(N)CC1CC1; COC(=O)[CH-]C(N)CC1CC1; 15.965
cyano: N#CCC(N)CC1CC1; N#C[CH-]C(N)CC1CC1; 16.041
carbamoyl: NC(=O)CC(N)CC1CC1; NC(=O)[CH-]C(N)CC1CC1; 16.140

**Imine formation with methylamine with CN**

substituent: molecule; product; reaction enthalpy (eV)
propynyl: CC#CC1C=CC=CC1=O; CC#CC1C=CC=CC1=NC + O; -0.110
4-methylphenyl: Cc1ccc(C2C=CC=CC2=O)cc1; CN=C1C=CC=CC1c1ccc(C)cc1 + O; -0.087
4-(trifluoromethyl)phenyl: O=C1C=CC=CC1c1ccc(C(F)(F)F)cc1; CN=C1C=CC=CC1c1ccc(C(F)(F)F)cc1 + O; -0.086
hydroxymethyl: O=C1C=CC=CC1CO; CN=C1C=CC=CC1CO + O; -0.062
chloromethyl: O=C1C=CC=CC1CCl; CN=C1C=CC=CC1CCl + O; -0.041
propargyl: C#CCC1C=CC=CC1=O; C#CCC1C=CC=CC1=NC + O; -0.019
carbamoyl: NC(=O)C1C=CC=CC1=O; CN=C1C=CC=CC1C(N)=O + O; -0.016
silyl: O=C1C=CC=CC1[SiH3]; CN=C1C=CC=CC1[SiH3] + O; 0.010